Reaction enthalpies from bond strengths, calculated (isolated molecules, 298.15 K, bond dissociation enthalpies in kcal/mol, machine-learned potential, ±0.5 kcal/mol)

FCCC#COc1ccccc1 + hydrogen bromide, Br → FCCBr + phenoxyacetylene, C#COc1ccccc1; broken C-C in FCCC#COc1ccccc1 117.4, Br-H in hydrogen bromide, Br 87.2; formed C-Br in FCCBr 70.0, C-H in phenoxyacetylene, C#COc1ccccc1 126.3; ΔH 204.6 - 196.3 = 8.3 kcal/mol

N#CC#CCC1CC1 + methane, C → CC#CCC1CC1 + hydrogen cyanide, C#N; broken C-C in N#CC#CCC1CC1 153.8, C-H in methane, C 104.7; formed C-C in CC#CCC1CC1 125.2, C-H in hydrogen cyanide, C#N 126.3; ΔH 258.5 - 251.5 = 7.0 kcal/mol

N#CCC#CCBr + methane, C → acetonitrile, CC#N + CC#CCBr; broken C-C in N#CCC#CCBr 104.4, C-H in methane, C 104.7; formed C-C in acetonitrile, CC#N 122.3, C-H in CC#CCBr 90.8; ΔH 209.1 - 213.1 = -4.0 kcal/mol